**Computed tautomeric equilibria (gas phase, 298.15 K, ±1.5 to 4 kJ/mol)**

tautomer A: tautomer B | ΔH (A to B) (kJ/mol) | ΔG (A to B) (kJ/mol) | B at equilibrium (%)
O=S(=O)(O)C=C(O)O: O=C(O)CS(=O)(=O)O | -66 | -65 | >99
NC1CC=C(O)C(Cc2ccccc2)C1: NC1CCC(=O)C(Cc2ccccc2)C1 | -44 | -45 | >99
NC1CCC(O)=C(Cc2ccccc2)C1: NC1CCC(=O)C(Cc2ccccc2)C1 | -39 | -39 | >99
C=C(O)CC(N)CCC: CCCC(N)CC(C)=O | -41 | -46 | >99
CCCC(N)C=C(C)O: CCCC(N)CC(C)=O | -31 | -37 | >99
C#CCC(COC(F)(F)F)N=O: C#CCC(COC(F)(F)F)=NO | -65 | -65 | >99
O=[N+]([O-])C1C=CC=C2C=C(Br)N=C21: O=[N+]([O-])c1cccc2cc(Br)[nH]c12 | -175 | -170 | >99
FC(F)(F)C(S)=Cc1cccs1: FC(F)(F)C(=S)Cc1cccs1 | 29 | 30 | <1
O=C(N=c1cc[nH]c2[nH]nnc12)C1NCCC2NCCC21F: O=C(Nc1ccnc2nn[nH]c12)C1NCCC2NCCC21F | -100 | -97 | >99
OC(Nc1cc[nH]c2nnnc1-2)=C1NCCC2NCCC12F: O=C(Nc1ccnc2nn[nH]c12)C1NCCC2NCCC21F | -107 | -106 | >99
O=C(N=c1ccnc2[nH][nH]nc1-2)C1NCCC2NCCC21F: O=C(Nc1ccnc2nn[nH]c12)C1NCCC2NCCC21F | -195 | -193 | >99
OC(=Nc1ccnc2[nH]nnc12)C1NCCC2NCCC21F: O=C(Nc1ccnc2nn[nH]c12)C1NCCC2NCCC21F | -46 | -46 | >99
NCCN=C(O)c1cccc(CN)c1: NCCNC(=O)c1cccc(CN)c1 | -45 | -48 | >99
COC(O)=C1C=CC(=S)N=N1: COC(=O)c1ccc(S)nn1 | -122 | -124 | >99
COC(=O)C1C=CC(=S)N=N1: COC(=O)c1ccc(S)nn1 | -137 | -138 | >99
COC(=O)c1ccc(=S)[nH]n1: COC(=O)c1ccc(S)nn1 | 21 | 19 | <1
COC(O)=C1CCC(OC(F)(F)F)CC1: COC(=O)C1CCC(OC(F)(F)F)CC1 | -115 | -113 | >99